A distorted molecule, calculated forces (nN, ±0.014) and positions (pm). Atoms in the order of the SMILES, hydrogens last

## C#CCC(COC)(OC)OC

Energy above the relaxed shape: 385 zJ

25
forces, positions
C 1.124 0.507 0.639 -299.0 -171.6 2.8
C 0.442 1.495 0.499 -208.6 -118.7 59.2
C 2.681 1.557 4.900 -103.3 -45.2 119.9
C 2.336 -0.310 -0.105 16.5 -25.1 31.6
C -2.041 -1.960 -3.385 -12.8 67.0 -81.9
O -0.720 3.681 -0.839 -47.1 189.4 -31.9
C -4.822 -1.283 0.388 -81.2 283.8 -135.6
O 2.533 1.127 1.923 117.7 25.2 114.0
C -12.693 -5.954 -12.363 246.5 68.5 53.5
O 2.099 -5.256 -0.855 57.6 -138.6 -32.5
C -8.399 11.677 10.219 93.9 -265.8 46.2
H -3.344 -2.068 -1.672 -382.1 -220.1 -26.2
H -0.901 0.672 -1.758 -63.7 -98.7 212.6
H -0.917 -1.914 -1.019 -123.2 58.7 160.1
H 1.078 1.008 1.139 -97.2 18.9 -142.2
H 0.339 0.440 0.431 70.5 67.2 -153.3
H 2.349 0.983 2.206 -172.4 243.6 -199.5
H 1.767 0.580 -0.587 -4.4 293.6 -208.1
H 1.173 -2.101 -0.679 -114.5 382.0 -89.9
H 0.023 1.520 -0.577 226.1 157.3 -1.0
H 9.322 1.256 10.128 312.9 80.5 116.9
H -0.020 2.088 2.378 272.1 -12.3 -26.4
H 4.251 -6.309 -6.548 135.1 -326.1 -15.4
H 3.715 -0.050 -1.591 -10.9 -297.6 90.9
H -1.377 -1.387 -2.875 158.4 -231.2 137.1